Binding of pairs of molecules (computed, gas phase, best geometry found, against the relaxed molecules far apart, ±0.1 kcal/mol):

{"pair": "C#C with C#N", "energy_gained_on_contact_kcal_per_mol": 2.5}
{"pair": "O[C@@H](F)Cl with Br", "energy_gained_on_contact_kcal_per_mol": 2.9}
{"pair": "COC(=S)CCl with ClC(Cl)Cl", "energy_gained_on_contact_kcal_per_mol": 4.5}
{"pair": "N#Cc1ccccc1 with CSSC", "energy_gained_on_contact_kcal_per_mol": 4.6}
{"pair": "OC[C@@H]1C=N1 with Fc1ccccc1", "energy_gained_on_contact_kcal_per_mol": 5.0}
{"pair": "N#CC=N with c1ccccc1", "energy_gained_on_contact_kcal_per_mol": 5.2}
{"pair": "N#C[C@@H]1O[C@@H]1[SiH3] with COC", "energy_gained_on_contact_kcal_per_mol": 5.5}
{"pair": "C=C[C@@H]1C[C@@H]1F with Oc1ccccc1", "energy_gained_on_contact_kcal_per_mol": 6.3}
{"pair": "[Br-] with Fc1ccccc1", "energy_gained_on_contact_kcal_per_mol": 9.5}
{"pair": "CCC(=O)NC with c1cnc[nH]1", "energy_gained_on_contact_kcal_per_mol": 9.8}
{"pair": "[C-]#N with C=O", "energy_gained_on_contact_kcal_per_mol": 12.0}
{"pair": "C[C@@H](S)CN with OC=O", "energy_gained_on_contact_kcal_per_mol": 13.0}